## Reaction enthalpies from bond strengths, calculated (gas phase, 298.15 K, bond dissociation enthalpies in kcal/mol, machine-learned potential, ±0.7 kcal/mol)

CC(C)c1cccc(S(=O)(=O)NCC(F)(F)F)c1 + ammonia, N → CC(C)c1cccc(S(N)(=O)=O)c1 + NCC(F)(F)F; broken S-N in CC(C)c1cccc(S(=O)(=O)NCC(F)(F)F)c1 73.4, N-H in ammonia, N 107.2; formed S-N in CC(C)c1cccc(S(N)(=O)=O)c1 76.1, N-H in NCC(F)(F)F 103.3; ΔH 180.6 - 179.4 = 1.2 kcal/mol